Computed tautomeric equilibria (gas phase, 298.15 K, ±0.018 eV)

tautomer A: tautomer B; ΔH (A to B) (eV); ΔG (A to B) (eV)
COCN=CCC(=O)O: COCN=CC=C(O)O; 0.371; 0.396
COCN=CCC(=O)O: COCNC=CC(=O)O; -0.145; -0.156